# Conformers of NC/C(=C/CCO)C1CC1, computed (isolated molecules, atoms numbered as in the SMILES, hydrogens last, machine-learned potential, ±0.1 kcal/mol)

conformer  shape                                                                                        energy above the lowest (kcal/mol)
1          H11-N1-C2-C3 -58°; N1-C2-C3-C4 1°; C3-C4-C5-C6 117°; C4-C5-C6-O7 -61°; C5-C6-O7-H20 54°      0.00
2          H11-N1-C2-C3 54°; N1-C2-C3-C4 -122°; C3-C4-C5-C6 121°; C4-C5-C6-O7 -67°; C5-C6-O7-H20 176°   0.80
3          H11-N1-C2-C3 68°; N1-C2-C3-C4 -115°; C3-C4-C5-C6 114°; C4-C5-C6-O7 175°; C5-C6-O7-H20 63°    1.33
4          H11-N1-C2-C3 69°; N1-C2-C3-C4 -115°; C3-C4-C5-C6 112°; C4-C5-C6-O7 60°; C5-C6-O7-H20 -68°    1.47
5          H11-N1-C2-C3 -172°; N1-C2-C3-C4 -117°; C3-C4-C5-C6 -81°; C4-C5-C6-O7 -59°; C5-C6-O7-H20 63°  1.87